## Computed bond strengths (gas phase, 298.15 K, machine-learned potential, ±0.5 kcal/mol)

### CC(=O)C1(C(O)c2nnc(C#N)[nH]2)CCCO1

bond: radicals formed | bond dissociation enthalpy (kcal/mol)
C-C: CC(=O)[C]1CCCO1 + N#Cc1nnc([CH]O)[nH]1 | 62.1
C-C: C[C]=O + N#Cc1nnc(C(O)[C]2CCCO2)[nH]1 | 79.4
C-H: CC(=O)C1([C](O)c2nnc(C#N)[nH]2)CCCO1 + [H] | 85.5
C-O: CC(=O)C1([CH]c2nnc(C#N)[nH]2)CCCO1 + [OH] | 85.9
C-C: [CH3] + N#Cc1nnc(C(O)C2([C]=O)CCCO2)[nH]1 | 87.3
C-H: CC(=O)C1(C(O)c2nnc(C#N)[nH]2)CC[CH]O1 + [H] | 95.3
C-H: [CH2]C(=O)C1(C(O)c2nnc(C#N)[nH]2)CCCO1 + [H] | 96.6
C-H: CC(=O)C1(C(O)c2nnc(C#N)[nH]2)[CH]CCO1 + [H] | 98.0
C-H: CC(=O)C1(C(O)c2nnc(C#N)[nH]2)C[CH]CO1 + [H] | 99.0
N-H: CC(=O)C1(C(O)C2=NN=C(C#N)[N]2)CCCO1 + [H] | 105.6
O-H: CC(=O)C1(C([O])c2nnc(C#N)[nH]2)CCCO1 + [H] | 107.3
C-C: CC(=O)C1([CH]O)CCCO1 + N#Cc1nn[c][nH]1 | 111.3
C-C: CC(=O)C1(C(O)c2nn[c][nH]2)CCCO1 + [C]#N | 134.8

### O=C(CO)Nc1cccc(Cl)c1

C-H: O=C([CH]O)Nc1cccc(Cl)c1 + [H] | 84.3
C-C: O=[C]Nc1cccc(Cl)c1 + [CH2]O | 85.8
C-N: O=[C]CO + [NH]c1cccc(Cl)c1 | 86.1
C-O: [CH2]C(=O)Nc1cccc(Cl)c1 + [OH] | 91.4
C-Cl: O=C(CO)Nc1c[c]ccc1 + [Cl] | 96.8
N-H: O=C(CO)[N]c1cccc(Cl)c1 + [H] | 97.1
O-H: [O]CC(=O)Nc1cccc(Cl)c1 + [H] | 105.2
C-N: [NH]C(=O)CO + Clc1c[c]ccc1 | 110.9
C-H: O=C(CO)Nc1c[c]cc(Cl)c1 + [H] | 112.8
C-H: O=C(CO)Nc1[c]ccc(Cl)c1 + [H] | 114.0
C-H: O=C(CO)Nc1[c]c(Cl)ccc1 + [H] | 115.1
C-H: O=C(CO)Nc1cc[c]c(Cl)c1 + [H] | 115.2

### C#Cc1ccc(-c2ccco2)[nH]1

N-H: C#CC1=CC=C(c2ccco2)[N]1 + [H] | 86.1
C-H: [C]#Cc1ccc(-c2ccco2)[nH]1 + [H] | 119.0
C-H: C#Cc1c[c]c(-c2ccco2)[nH]1 + [H] | 119.8
C-H: C#Cc1ccc(-c2c[c]co2)[nH]1 + [H] | 120.0
C-H: C#Cc1[c]cc(-c2ccco2)[nH]1 + [H] | 120.2
C-H: C#Cc1ccc(-c2cc[c]o2)[nH]1 + [H] | 120.3
C-H: C#Cc1ccc(-c2[c]cco2)[nH]1 + [H] | 120.3
C-C: C#Cc1cc[c][nH]1 + [c]1ccco1 | 135.7
C-C: [C]#C + [c]1ccc(-c2ccco2)[nH]1 | 148.3